**Reaction energies, calculated (gas phase, 298.15 K, from a machine-learned potential, ±3 kJ/mol)**

reaction	reaction enthalpy (kJ/mol)	Gibbs energy of reaction (kJ/mol)	log10 K
C=CC1CC(Cc2ccccc2)C(=O)O1 + Br (hydrogen bromide) ⇌ CC(Br)C1CC(Cc2ccccc2)C(=O)O1	-86	-39	6.8
C=CC1CC(Cc2ccccc2)C(=O)O1 + Cl (hydrogen chloride) ⇌ O=C1OC(CCCl)CC1Cc1ccccc1	-69	-22	3.9
C=CC1CC(Cl)C(=O)O1 ⇌ C=CC1C=CC(=O)O1 + Cl (hydrogen chloride)	35	-9	1.6
C=CC1CC(Cl)C(=O)O1 + Cl (hydrogen chloride) ⇌ CC(Cl)C1CC(Cl)C(=O)O1	-76	-30	5.3